Computed heats of reaction (isolated molecules, 298.15 K, ±4 kJ/mol):

reaction: heat of reaction (kJ/mol), ΔG (kJ/mol), log10 K
- CC(C)(C)c1c(Cl)cc(C#N)cc1C(F)(F)F + Cl (hydrogen chloride) → CC(C)(C)c1ccc(C#N)cc1C(F)(F)F + ClCl (chlorine): 76, 73, -12.7